**Computed proton affinities of OCCNc1cccc(-c2ccccc2)c1 (isolated molecules, 298.15 K, from a machine-learned potential, ±0.6 kcal/mol)**

ion formed: atom; proton affinity (kcal/mol)
OCC[NH2+]c1cccc(-c2ccccc2)c1: N; 225.5